Enthalpies of homolysis (calculated, gas phase, 298.15 K, from a machine-learned potential, ±2 kJ/mol)

**OCCC(O)CCO**

| bond | radicals formed | enthalpy of homolysis (kJ/mol) |
| --- | --- | --- |
| C-C | [CH2]CO + O[CH]CCO | 367 |
| C-C | [CH2]O + [CH2]C(O)CCO | 375 |
| C-H | OCC[C](O)CCO + [H] (hydrogen atom) | 390 |
| C-H | O[CH]CC(O)CCO + [H] (hydrogen atom) | 391 |
| C-O | [OH] (hydroxyl radical) + [CH2]CC(O)CCO | 400 |
| C-O | OCC[CH]CCO + [OH] (hydroxyl radical) | 404 |
| C-H | OC[CH]C(O)CCO + [H] (hydrogen atom) | 423 |
| O-H | [O]CCC(O)CCO + [H] (hydrogen atom) | 449 |
| O-H | [O]C(CCO)CCO + [H] (hydrogen atom) | 456 |

**CC(=O)Nc1nccs1**

| bond | radicals formed | enthalpy of homolysis (kJ/mol) |
| --- | --- | --- |
| C-N | C[C]=O (acetyl radical) + [NH]c1nccs1 | 339 |
| C-C | [CH3] (methyl radical) + O=[C]Nc1nccs1 | 379 |
| N-H | CC(=O)[N]c1nccs1 + [H] (hydrogen atom) | 399 |
| C-H | [CH2]C(=O)Nc1nccs1 + [H] (hydrogen atom) | 409 |
| C-N | CC([NH])=O + [c]1nccs1 | 471 |
| C-H | CC(=O)Nc1n[c]cs1 + [H] (hydrogen atom) | 479 |
| C-H | CC(=O)Nc1nc[c]s1 + [H] (hydrogen atom) | 496 |